## Calculated reaction energies (isolated molecules, 298.15 K, from a machine-learned potential, ±0.7 kcal/mol)

reaction: heat of reaction (kcal/mol); Gibbs energy of reaction (kcal/mol)
- C=CCC(O)C(=O)CC(F)F + CN = C=CCC(O)C(CC(F)F)=NC + O: 0.2; 1.1